Computed conformers (isolated molecules, atoms numbered as in the SMILES, hydrogens last, machine-learned potential, ±0.4 kJ/mol)

**O=[N+]([O-])CO[SiH2][N+](=O)[O-]**

conformer: shape | energy above the lowest (kJ/mol)
1: O1-N2-C4-O5 -168°; N2-C4-O5-Si6 -38°; C4-O5-Si6-N7 -39°; O5-Si6-N7-O8 -4° | 0.00
2: O1-N2-C4-O5 170°; N2-C4-O5-Si6 75°; C4-O5-Si6-N7 74°; O5-Si6-N7-O8 -36° | 9.28

**O=[N+]([O-])[SiH2]OCBr**

1: O1-N2-Si4-O5 172°; N2-Si4-O5-C6 56°; Si4-O5-C6-Br7 53° | 0.00
2: O1-N2-Si4-O5 54°; N2-Si4-O5-C6 -54°; Si4-O5-C6-Br7 105° | 12.21
3: O1-N2-Si4-O5 91°; N2-Si4-O5-C6 180°; Si4-O5-C6-Br7 -180° | 32.94